# Tautomeric equilibria (computed, gas phase, 298.15 K, machine-learned potential, ±1.7 kJ/mol)

tautomer A,tautomer B,ΔH (A to B) (kJ/mol),ΔG (A to B) (kJ/mol),B at equilibrium (%)
CC(C)(C=C(O)O)CN,CC(C)(CN)CC(=O)O,-87,-86,>99
CC(C)(C=CO)CN,CC(C)(CN)CC=O,-19,-22,>99
CC(C)(C=C(O)O)CO,CC(C)(CO)CC(=O)O,-102,-102,>99
CC(C)(C=C(N)O)CO,CC(C)(CO)CC(N)=O,-99,-100,>99
CC(C)(CO)CC(=N)O,CC(C)(CO)CC(N)=O,-54,-54,>99
CC(C)(C=CO)CO,CC(C)(CO)CC=O,-30,-31,>99
CC(C)(CS)C(=N)O,CC(C)(CS)C(N)=O,-52,-53,>99